# Bonds broken and formed (calculated, gas phase, 298.15 K, bond dissociation enthalpies in kcal/mol, ±0.5 kcal/mol)

N#CC1COC(F)C1 + Cl -> N#CC1COC(Cl)C1 + F
Broken: C-F in N#CC1COC(F)C1 117.1, Cl-H in Cl 103.0
Formed: C-Cl in N#CC1COC(Cl)C1 83.0, F-H in F 136.3
ΔH = 220.1 - 219.3 = 0.8 kcal/mol

N#CC1COC([N+](=O)[O-])C1 + Cl -> N#CC1COC(Cl)([N+](=O)[O-])C1 + [H][H]
Broken: C-H in N#CC1COC([N+](=O)[O-])C1 93.7, Cl-H in Cl 103.0
Formed: C-Cl in N#CC1COC(Cl)([N+](=O)[O-])C1 72.8, H-H in [H][H] 104.1
ΔH = 196.7 - 176.9 = 19.8 kcal/mol